# Calculated torsional energies (isolated molecules, the rest relaxed at each angle, atoms numbered as in the SMILES, hydrogens last, ±0.4 kJ/mol)

## ClC[C@@H]1CS1

| Cl1-C2-C3-C4 angle (degrees) | energy (kJ/mol) |
| --- | --- |
| -120 | 10.6 |
| -60 | 5.4 |
| 0 | 16.4 |
| 60 | 17.0 |
| 120 | 17.9 |
| 180 | 10.1 |

## OC[C@@H]1C=CCCC1

| O1-C2-C3-C4 angle (degrees) | energy (kJ/mol) |
| --- | --- |
| -120 | 16.1 |
| -60 | 1.0 |
| 0 | 15.1 |
| 60 | 8.5 |
| 120 | 23.7 |
| 180 | 0.0 |